Computed enthalpies of homolysis of CC1CCC(S(C)(=O)=O)CC1Cc1ccccc1 (isolated molecules, 298.15 K, machine-learned potential, ±3 kJ/mol):

bond	radicals formed	enthalpy of homolysis (kJ/mol)
C-S	CC1CCC([S](=O)=O)CC1Cc1ccccc1 + [CH3]	299
C-S	CC1CC[CH]CC1Cc1ccccc1 + C[S](=O)=O	307
C-C	CC1[CH]CC(S(C)(=O)=O)CC1 + [CH2]c1ccccc1	324
C-H	CC1CCC(S(C)(=O)=O)CC1[CH]c1ccccc1 + [H]	370
C-C	[CH3] + CS(=O)(=O)C1CC[CH]C(Cc2ccccc2)C1	372
C-H	C[C]1CCC(S(C)(=O)=O)CC1Cc1ccccc1 + [H]	408
C-H	CC1CCC(S(C)(=O)=O)C[C]1Cc1ccccc1 + [H]	408
C-H	CC1CC[C](S(C)(=O)=O)CC1Cc1ccccc1 + [H]	409
C-H	CC1[CH]CC(S(C)(=O)=O)CC1Cc1ccccc1 + [H]	415
C-H	CC1CCC(S(C)(=O)=O)[CH]C1Cc1ccccc1 + [H]	418
C-H	CC1C[CH]C(S(C)(=O)=O)CC1Cc1ccccc1 + [H]	419
C-H	[CH2]C1CCC(S(C)(=O)=O)CC1Cc1ccccc1 + [H]	424
C-C	[CH2]C1CC(S(C)(=O)=O)CCC1C + [c]1ccccc1	434
C-H	[CH2]S(=O)(=O)C1CCC(C)C(Cc2ccccc2)C1 + [H]	438
C-H	CC1CCC(S(C)(=O)=O)CC1Cc1c[c]ccc1 + [H]	471
C-H	CC1CCC(S(C)(=O)=O)CC1Cc1[c]cccc1 + [H]	472
C-H	CC1CCC(S(C)(=O)=O)CC1Cc1cc[c]cc1 + [H]	473